**Proton affinities (calculated, isolated molecules, 298.15 K, from a machine-learned potential, ±0.5 kcal/mol)**

**CC(=O)Oc1cncc(N(C)C)c1**

| ion formed | atom | proton affinity (kcal/mol) |
| --- | --- | --- |
| CC(=O)Oc1c[nH+]cc(N(C)C)c1 | N | 232.9 |
| CC(=O)Oc1cncc([NH+](C)C)c1 | N | 220.6 |
| CC(=[OH+])Oc1cncc(N(C)C)c1 | O | 202.3 |
| CC(=O)[OH+]c1cncc(N(C)C)c1 | O | 183.1 |

**COC(C)(O)OC(F)(F)F**

| ion formed | atom | proton affinity (kcal/mol) |
| --- | --- | --- |
| C[OH+]C(C)(O)OC(F)(F)F | O | 186.8 |

**CC(C)C1COC(C=O)C1**

| ion formed | atom | proton affinity (kcal/mol) |
| --- | --- | --- |
| CC(C)C1C[OH+]C(C=O)C1 | O | 202.7 |
| CC(C)C1COC(C=[OH+])C1 | O | 199.1 |